# Geometry and vibrations of CO/C(COC(C)=O)=N/CC(F)F, C7H11F2NO3 (computed, isolated molecules, Å, at the energy minimum)

Harmonic vibrations (cm^-1): 31, 51, 62, 69, 86, 99, 105, 167, 199, 224, 249, 296, 301, 347, 402, 446, 485, 504, 574, 598, 616, 672, 738, 841, 893, 920, 989, 1012, 1071, 1074, 1100, 1114, 1130, 1134, 1160, 1186, 1232, 1250, 1280, 1292, 1328, 1347, 1402, 1402, 1420, 1448, 1481, 1485, 1488, 1492, 1504, 1508, 1519, 1741, 1802, 3046, 3059, 3069, 3099, 3104, 3120, 3139, 3151, 3164, 3174, 3182
Zero-point energy: 494.5 kJ/mol
Entropy at 298.15 K (vibrations below 60 cm^-1 counted as 60): 502.8 J/(mol K)
Rotational constants (GHz): 0.866, 0.653, 0.443

24
CO/C(COC(C)=O)=N/CC(F)F
C -0.22 -0.60 -3.45
O 0.77 -0.63 -2.42
C 0.50 0.11 -1.33
C 1.62 -0.03 -0.33
O 1.22 -0.96 0.69
C 1.17 -0.49 1.95
C 0.67 -1.54 2.89
O 1.47 0.63 2.26
N -0.57 0.78 -1.25
C -0.84 1.57 -0.08
C -2.08 1.04 0.60
F -2.45 1.87 1.60
F -1.82 -0.18 1.16
H 0.17 -1.22 -4.25
H -1.16 -0.99 -3.08
H -0.37 0.42 -3.80
H 2.49 -0.45 -0.83
H 1.87 0.92 0.13
H 1.08 -1.36 3.88
H 0.94 -2.54 2.54
H -0.41 -1.47 2.93
H -1.07 2.59 -0.39
H -0.05 1.61 0.67
H -2.92 0.91 -0.08